Calculated effects of one substituent (isolated molecules, 298.15 K, from a machine-learned potential, ±2 kJ/mol):

Bond dissociation enthalpy

| substituent | molecule | product | bond dissociation enthalpy (kJ/mol) |
| --- | --- | --- | --- |
| mercapto | CC(=O)NCCC(C)S | [CH2]NC(C)=O + [CH2]C(C)S | 343.9 |
| tert-butyl | CC(=O)NCCC(C)C(C)(C)C | [CH2]NC(C)=O + [CH2]C(C)C(C)(C)C | 345.5 |
| ethyl | CCC(C)CCNC(C)=O | [CH2]C(C)CC + [CH2]NC(C)=O | 346.4 |
| bromo | CC(=O)NCCC(C)Br | [CH2]NC(C)=O + [CH2]C(C)Br | 346.4 |
| isopropyl | CC(=O)NCCC(C)C(C)C | [CH2]NC(C)=O + [CH2]C(C)C(C)C | 347.2 |
| H | CCCCNC(C)=O | [CH2]CC + [CH2]NC(C)=O | 347.9 |
| methylthio | CSC(C)CCNC(C)=O | [CH2]C(C)SC + [CH2]NC(C)=O | 348.3 |
| cyclopropyl | CC(=O)NCCC(C)C1CC1 | [CH2]NC(C)=O + [CH2]C(C)C1CC1 | 349.4 |
| methyl | CC(=O)NCCC(C)C | [CH2]NC(C)=O + [CH2]C(C)C | 349.5 |
| hydroxymethyl | CC(=O)NCCC(C)CO | [CH2]NC(C)=O + [CH2]C(C)CO | 350.7 |
| trifluoromethyl | CC(=O)NCCC(C)C(F)(F)F | [CH2]NC(C)=O + [CH2]C(C)C(F)(F)F | 352.1 |
| vinyl | C=CC(C)CCNC(C)=O | [CH2]C(C)C=C + [CH2]NC(C)=O | 353.1 |
| chloro | CC(=O)NCCC(C)Cl | [CH2]NC(C)=O + [CH2]C(C)Cl | 353.5 |
| methylsulfonyl | CC(=O)NCCC(C)S(C)(=O)=O | [CH2]NC(C)=O + [CH2]C(C)S(C)(=O)=O | 353.9 |
| aminomethyl | CC(=O)NCCC(C)CN | [CH2]NC(C)=O + [CH2]C(C)CN | 354.1 |
| benzyl | CC(=O)NCCC(C)Cc1ccccc1 | [CH2]NC(C)=O + [CH2]C(C)Cc1ccccc1 | 355.5 |
| formyl | CC(=O)NCCC(C)C=O | [CH2]NC(C)=O + [CH2]C(C)C=O | 355.6 |
| phenyl | CC(=O)NCCC(C)c1ccccc1 | [CH2]NC(C)=O + [CH2]C(C)c1ccccc1 | 356.1 |
| carboxy | CC(=O)NCCC(C)C(=O)O | [CH2]NC(C)=O + [CH2]C(C)C(=O)O | 356.3 |
| dimethylamino | CC(=O)NCCC(C)N(C)C | [CH2]NC(C)=O + [CH2]C(C)N(C)C | 357.0 |
| methoxycarbonyl | COC(=O)C(C)CCNC(C)=O | [CH2]C(C)C(=O)OC + [CH2]NC(C)=O | 357.2 |
| fluoro | CC(=O)NCCC(C)F | [CH2]NC(C)=O + [CH2]C(C)F | 357.7 |
| ethynyl | C#CC(C)CCNC(C)=O | C#CC([CH2])C + [CH2]NC(C)=O | 358.1 |
| methoxy | COC(C)CCNC(C)=O | [CH2]C(C)OC + [CH2]NC(C)=O | 359.6 |
| cyano | CC(=O)NCCC(C)C#N | [CH2]NC(C)=O + [CH2]C(C)C#N | 360.1 |
| amino | CC(=O)NCCC(C)N | [CH2]NC(C)=O + [CH2]C(C)N | 360.7 |
| acetyl | CC(=O)NCCC(C)C(C)=O | [CH2]NC(C)=O + [CH2]C(C)C(C)=O | 362.8 |
| nitro | CC(=O)NCCC(C)[N+](=O)[O-] | [CH2]NC(C)=O + [CH2]C(C)[N+](=O)[O-] | 363.2 |
| acetoxy | CC(=O)NCCC(C)OC(C)=O | [CH2]NC(C)=O + [CH2]C(C)OC(C)=O | 367.6 |
| hydroxy | CC(=O)NCCC(C)O | [CH2]NC(C)=O + [CH2]C(C)O | 370.2 |
| acetamido | CC(=O)NCCC(C)NC(C)=O | [CH2]NC(C)=O + [CH2]C(C)NC(C)=O | 371.9 |
| carbamoyl | CC(=O)NCCC(C)C(N)=O | [CH2]NC(C)=O + [CH2]C(C)C(N)=O | 372.4 |

| substituent | molecule | product | bond dissociation enthalpy (kJ/mol) |
| --- | --- | --- | --- |
| cyclopropyl | CC(=O)CNC(=O)c1cccc(C2CC2)c1 | CC(=O)C[NH] + O=[C]c1cccc(C2CC2)c1 | 403.2 |
| aminomethyl | CC(=O)CNC(=O)c1cccc(CN)c1 | CC(=O)C[NH] + NCc1cccc([C]=O)c1 | 407.4 |
| methyl | CC(=O)CNC(=O)c1cccc(C)c1 | CC(=O)C[NH] + Cc1cccc([C]=O)c1 | 407.7 |
| ethyl | CCc1cccc(C(=O)NCC(C)=O)c1 | CCc1cccc([C]=O)c1 + CC(=O)C[NH] | 407.7 |
| dimethylamino | CC(=O)CNC(=O)c1cccc(N(C)C)c1 | CC(=O)C[NH] + CN(C)c1cccc([C]=O)c1 | 407.9 |
| H | CC(=O)CNC(=O)c1ccccc1 | CC(=O)C[NH] + O=[C]c1ccccc1 | 407.9 |
| isopropyl | CC(=O)CNC(=O)c1cccc(C(C)C)c1 | CC(=O)C[NH] + CC(C)c1cccc([C]=O)c1 | 408.0 |
| tert-butyl | CC(=O)CNC(=O)c1cccc(C(C)(C)C)c1 | CC(=O)C[NH] + CC(C)(C)c1cccc([C]=O)c1 | 408.3 |
| amino | CC(=O)CNC(=O)c1cccc(N)c1 | CC(=O)C[NH] + Nc1cccc([C]=O)c1 | 408.4 |
| methoxy | COc1cccc(C(=O)NCC(C)=O)c1 | COc1cccc([C]=O)c1 + CC(=O)C[NH] | 408.8 |
| vinyl | C=Cc1cccc(C(=O)NCC(C)=O)c1 | C=Cc1cccc([C]=O)c1 + CC(=O)C[NH] | 408.8 |
| hydroxymethyl | CC(=O)CNC(=O)c1cccc(CO)c1 | CC(=O)C[NH] + O=[C]c1cccc(CO)c1 | 409.0 |
| methylthio | CSc1cccc(C(=O)NCC(C)=O)c1 | CSc1cccc([C]=O)c1 + CC(=O)C[NH] | 409.1 |
| mercapto | CC(=O)CNC(=O)c1cccc(S)c1 | CC(=O)C[NH] + O=[C]c1cccc(S)c1 | 409.8 |
| ethynyl | C#Cc1cccc(C(=O)NCC(C)=O)c1 | C#Cc1cccc([C]=O)c1 + CC(=O)C[NH] | 410.0 |
| hydroxy | CC(=O)CNC(=O)c1cccc(O)c1 | CC(=O)C[NH] + O=[C]c1cccc(O)c1 | 410.0 |
| acetoxy | CC(=O)CNC(=O)c1cccc(OC(C)=O)c1 | CC(=O)C[NH] + CC(=O)Oc1cccc([C]=O)c1 | 410.0 |
| bromo | CC(=O)CNC(=O)c1cccc(Br)c1 | CC(=O)C[NH] + O=[C]c1cccc(Br)c1 | 410.4 |
| chloro | CC(=O)CNC(=O)c1cccc(Cl)c1 | CC(=O)C[NH] + O=[C]c1cccc(Cl)c1 | 410.4 |
| fluoro | CC(=O)CNC(=O)c1cccc(F)c1 | CC(=O)C[NH] + O=[C]c1cccc(F)c1 | 410.5 |
| methoxycarbonyl | COC(=O)c1cccc(C(=O)NCC(C)=O)c1 | COC(=O)c1cccc([C]=O)c1 + CC(=O)C[NH] | 410.5 |
| acetamido | CC(=O)CNC(=O)c1cccc(NC(C)=O)c1 | CC(=O)C[NH] + CC(=O)Nc1cccc([C]=O)c1 | 410.7 |
| acetyl | CC(=O)CNC(=O)c1cccc(C(C)=O)c1 | CC(=O)C[NH] + CC(=O)c1cccc([C]=O)c1 | 410.8 |
| carboxy | CC(=O)CNC(=O)c1cccc(C(=O)O)c1 | CC(=O)C[NH] + O=[C]c1cccc(C(=O)O)c1 | 411.1 |
| formyl | CC(=O)CNC(=O)c1cccc(C=O)c1 | CC(=O)C[NH] + O=[C]c1cccc(C=O)c1 | 411.6 |
| carbamoyl | CC(=O)CNC(=O)c1cccc(C(N)=O)c1 | CC(=O)C[NH] + NC(=O)c1cccc([C]=O)c1 | 411.8 |
| trifluoromethyl | CC(=O)CNC(=O)c1cccc(C(F)(F)F)c1 | CC(=O)C[NH] + O=[C]c1cccc(C(F)(F)F)c1 | 411.9 |
| cyano | CC(=O)CNC(=O)c1cccc(C#N)c1 | CC(=O)C[NH] + N#Cc1cccc([C]=O)c1 | 413.1 |
| methylsulfonyl | CC(=O)CNC(=O)c1cccc(S(C)(=O)=O)c1 | CC(=O)C[NH] + CS(=O)(=O)c1cccc([C]=O)c1 | 413.4 |
| nitro | CC(=O)CNC(=O)c1cccc([N+](=O)[O-])c1 | CC(=O)C[NH] + O=[C]c1cccc([N+](=O)[O-])c1 | 414.2 |

Deprotonation enthalpy

| substituent | molecule | product | deprotonation enthalpy (kJ/mol) |
| --- | --- | --- | --- |
| nitro | O=[N+]([O-])CNS(=O)(=O)Cc1ccccc1 | O=[N+]([O-])C[N-]S(=O)(=O)Cc1ccccc1 | 1372.5 |
| carboxy | O=C(O)CNS(=O)(=O)Cc1ccccc1 | O=C(O)C[N-]S(=O)(=O)Cc1ccccc1 | 1375.7 |
| methylsulfonyl | CS(=O)(=O)CNS(=O)(=O)Cc1ccccc1 | CS(=O)(=O)C[N-]S(=O)(=O)Cc1ccccc1 | 1376.2 |
| cyano | N#CCNS(=O)(=O)Cc1ccccc1 | N#CC[N-]S(=O)(=O)Cc1ccccc1 | 1388.2 |
| carbamoyl | NC(=O)CNS(=O)(=O)Cc1ccccc1 | NC(=O)C[N-]S(=O)(=O)Cc1ccccc1 | 1398.7 |
| trifluoromethyl | O=S(=O)(Cc1ccccc1)NCC(F)(F)F | O=S(=O)(Cc1ccccc1)[N-]CC(F)(F)F | 1401.8 |
| fluoro | O=S(=O)(Cc1ccccc1)NCF | O=S(=O)(Cc1ccccc1)[N-]CF | 1407.4 |
| acetoxy | CC(=O)OCNS(=O)(=O)Cc1ccccc1 | CC(=O)OC[N-]S(=O)(=O)Cc1ccccc1 | 1409.6 |
| formyl | O=CCNS(=O)(=O)Cc1ccccc1 | O=CC[N-]S(=O)(=O)Cc1ccccc1 | 1416.2 |
| mercapto | O=S(=O)(Cc1ccccc1)NCS | O=S(=O)(Cc1ccccc1)[N-]CS | 1416.6 |
| methylthio | CSCNS(=O)(=O)Cc1ccccc1 | CSC[N-]S(=O)(=O)Cc1ccccc1 | 1417.0 |
| hydroxymethyl | O=S(=O)(Cc1ccccc1)NCCO | O=S(=O)(Cc1ccccc1)[N-]CCO | 1417.2 |
| acetamido | CC(=O)NCNS(=O)(=O)Cc1ccccc1 | CC(=O)NC[N-]S(=O)(=O)Cc1ccccc1 | 1418.2 |
| acetyl | CC(=O)CNS(=O)(=O)Cc1ccccc1 | CC(=O)C[N-]S(=O)(=O)Cc1ccccc1 | 1419.3 |
| dimethylamino | CN(C)CNS(=O)(=O)Cc1ccccc1 | CN(C)C[N-]S(=O)(=O)Cc1ccccc1 | 1424.6 |
| ethynyl | C#CCNS(=O)(=O)Cc1ccccc1 | C#CC[N-]S(=O)(=O)Cc1ccccc1 | 1424.6 |
| hydroxy | O=S(=O)(Cc1ccccc1)NCO | O=S(=O)(Cc1ccccc1)[N-]CO | 1425.4 |
| methoxy | COCNS(=O)(=O)Cc1ccccc1 | COC[N-]S(=O)(=O)Cc1ccccc1 | 1425.4 |
| phenyl | O=S(=O)(Cc1ccccc1)NCc1ccccc1 | O=S(=O)(Cc1ccccc1)[N-]Cc1ccccc1 | 1428.4 |
| methoxycarbonyl | COC(=O)CNS(=O)(=O)Cc1ccccc1 | COC(=O)C[N-]S(=O)(=O)Cc1ccccc1 | 1431.4 |
| tert-butyl | CC(C)(C)CNS(=O)(=O)Cc1ccccc1 | CC(C)(C)C[N-]S(=O)(=O)Cc1ccccc1 | 1432.7 |
| amino | NCNS(=O)(=O)Cc1ccccc1 | NC[N-]S(=O)(=O)Cc1ccccc1 | 1434.6 |
| aminomethyl | NCCNS(=O)(=O)Cc1ccccc1 | NCC[N-]S(=O)(=O)Cc1ccccc1 | 1434.7 |
| vinyl | C=CCNS(=O)(=O)Cc1ccccc1 | C=CC[N-]S(=O)(=O)Cc1ccccc1 | 1435.0 |
| isopropyl | CC(C)CNS(=O)(=O)Cc1ccccc1 | CC(C)C[N-]S(=O)(=O)Cc1ccccc1 | 1438.9 |
| cyclopropyl | O=S(=O)(Cc1ccccc1)NCC1CC1 | O=S(=O)(Cc1ccccc1)[N-]CC1CC1 | 1441.1 |
| ethyl | CCCNS(=O)(=O)Cc1ccccc1 | CCC[N-]S(=O)(=O)Cc1ccccc1 | 1442.6 |
| methyl | CCNS(=O)(=O)Cc1ccccc1 | CC[N-]S(=O)(=O)Cc1ccccc1 | 1444.8 |
| H | CNS(=O)(=O)Cc1ccccc1 | C[N-]S(=O)(=O)Cc1ccccc1 | 1448.1 |